## Conformers of CP(C)n1cncn1, calculated (gas phase, atoms numbered as in the SMILES, hydrogens last, from a machine-learned potential, ±0.1 kcal/mol)

conformer  shape             ΔE (kcal/mol)
1          C1-P2-N4-C5 129°  0.00
2          C1-P2-N4-C5 50°   3.64